Relaxed molecules: calculated positions (bohr); atoms in no particular order

{"atoms": ["Cl", "C", "C", "H", "C", "O", "C", "H", "C", "H", "H", "H", "H", "C", "H", "C", "C", "C", "C", "H", "C", "H"],
 "positions": [[10.115, 0.465, 3.313], [-7.089, -0.327, -0.043], [-9.295, -0.43, -1.279], [4.386, 0.208, -3.825], [2.659, 0.118, 2.315], [-0.127, 0.011, -3.955], [-0.069, 0.003, -1.651], [5.224, 0.235, 5.474], [6.968, 0.32, -0.698], [-7.062, -0.341, 2.005], [-11.074, -0.528, -0.284], [1.018, 0.038, 3.524], [-9.351, -0.42, -3.322], [-2.436, -0.112, -0.158], [-4.693, -0.188, -3.386], [4.596, 0.214, -1.795], [7.162, 0.328, 1.925], [5.029, 0.226, 3.445], [-4.683, -0.204, -1.339], [-2.36, -0.123, 1.882], [2.416, 0.112, -0.31], [8.657, 0.396, -1.84]]}

Bonds of each atom but hydrogen, with their lengths:
Cl1: C17 3.266
C2: C3 2.531, H10 2.048, C19 2.736
C3: C2 2.531, H11 2.041, H13 2.044
C5: H12 2.040, C18 2.628, C21 2.636
O6: C7 2.305
C7: O6 2.305, C14 2.801, C21 2.826
C9: C16 2.616, C17 2.630, H22 2.040
C14: C7 2.801, C19 2.540, H20 2.041
C16: H4 2.041, C9 2.616, C21 2.640
C17: Cl1 3.266, C9 2.630, C18 2.621
C18: C5 2.628, H8 2.038, C17 2.621
C19: C2 2.736, C14 2.540, H15 2.047
C21: C5 2.636, C7 2.826, C16 2.640

Double bonds: C2=C3, O6=C7, C14=C19
Aromatic bonds: C5:C18, C5:C21, C9:C16, C9:C17, C16:C21, C17:C18

C19=C14 E: C2 and C7 on opposite sides

SMILES: C=C/C=C/C(=O)c1ccc(Cl)cc1

Atoms in the order of the SMILES: C3, C2, C19, C14, C7, O6, C21, C16, C9, C17, Cl1, C18, C5

{"atoms": ["H", "O", "C", "C", "H", "H", "O", "O", "H", "C", "C", "H", "C", "H", "H", "H", "H", "C", "H", "C", "C"],
 "positions": [[-1.051, 0.414, -2.274], [2.852, -2.289, -4.532], [-3.852, 0.38, 1.995], [-3.669, -1.379, 0.183], [-5.429, 0.333, 3.296], [2.415, 5.731, 4.716], [5.079, -3.688, -1.227], [-2.418, -2.929, -3.775], [0.447, 7.841, 3.051], [0.781, -2.718, -0.494], [-0.487, 3.999, 2.615], [1.385, -1.66, 1.169], [2.947, -2.848, -2.321], [-1.1, -2.845, -5.025], [6.344, -3.75, -2.541], [-5.092, -2.838, 0.022], [2.718, 6.034, 1.41], [-1.549, -1.504, -1.683], [0.347, -4.638, 0.12], [1.371, 6.007, 2.964], [-2.039, 2.344, 2.33]]}

Bonds of each atom but hydrogen, with their lengths:
O2: C13 2.283
C3: C4 2.532, H5 2.045, C21 2.694
C4: C3 2.532, H16 2.044, C18 2.827
O7: C13 2.539, H15 1.825
O8: H14 1.818, C18 2.676
C10: H12 2.061, C13 2.837, C18 2.884, H19 2.062
C11: C20 2.758, C21 2.287
C13: O2 2.283, O7 2.539, C10 2.837
C18: H1 2.068, C4 2.827, O8 2.676, C10 2.884
C20: H6 2.058, H9 2.055, C11 2.758, H17 2.057
C21: C3 2.694, C11 2.287

Double bonds: O2=C13, C3=C4
Triple bond: C11#C21

C18 [C@H]: H1, O8, C10 anticlockwise seen from C4
C3=C4 Z: C21 and C18 on the same side

SMILES: CC#C/C=C\[C@H](O)CC(=O)O

Atoms in the order of the SMILES: C20, C11, C21, C3, C4, C18, O8, C10, C13, O2, O7

{"atoms": ["H", "N", "C", "H", "H", "C", "H", "H", "H", "C", "C", "H", "C", "H", "C", "H"],
 "positions": [[-2.323, -5.336, -6.099], [-2.907, -3.849, -5.073], [-1.403, -1.333, -1.544], [0.355, 4.115, 6.21], [-4.509, -4.213, -4.117], [2.144, 4.015, 5.226], [-3.262, -1.306, -0.68], [4.188, 2.647, 2.119], [0.809, -2.651, -4.579], [2.37, 2.714, 3.064], [0.324, 1.353, 1.864], [-1.508, 1.41, 2.787], [0.593, 0.048, -0.307], [2.437, 0.013, -1.207], [-1.041, -2.62, -3.706], [3.731, 5.0, 6.046]]}

Bonds of each atom but hydrogen, with their lengths:
N2: H1 1.899, H5 1.901, C15 2.619
C3: H7 2.050, C13 2.724, C15 2.542
C6: H4 2.044, C10 2.533, H16 2.040
C10: C6 2.533, H8 2.050, C11 2.735
C11: C10 2.735, H12 2.052, C13 2.547
C13: C3 2.724, C11 2.547, H14 2.052
C15: N2 2.619, C3 2.542, H9 2.046

Double bonds: C3=C15, C6=C10, C11=C13

C11=C13 E: C10 and C3 on opposite sides
C3=C15 E: C13 and N2 on opposite sides

SMILES: C=C/C=C/C=C/N

Atoms in the order of the SMILES: C6, C10, C11, C13, C3, C15, N2

{"atoms": ["C", "C", "C", "H", "C", "F", "H", "C", "C", "F", "N", "H", "F", "H", "C", "H", "H", "C", "C", "H", "H", "H", "H", "C"],
 "positions": [[-2.581, 1.865, -2.292], [2.447, -0.213, 3.673], [-1.379, -0.956, 1.336], [1.722, 4.162, -0.928], [2.971, 1.879, 2.163], [6.636, -0.883, 4.992], [-6.287, 1.351, -3.278], [-2.795, 0.373, -4.673], [-0.87, 1.122, -0.194], [4.107, 0.844, 7.657], [-4.799, 0.267, -2.761], [-3.08, -2.031, 1.001], [3.745, -3.114, 6.792], [-0.913, -2.962, -3.357], [1.316, 2.535, 0.246], [-2.397, -3.29, -6.321], [-2.826, 3.887, -2.499], [0.275, -1.625, 3.269], [-1.324, -2.004, -5.127], [-3.193, 1.487, -6.347], [4.664, 2.974, 2.49], [0.458, -1.58, -6.069], [-0.127, -3.239, 4.449], [4.229, -0.855, 5.778]]}

Bonds of each atom but hydrogen, with their lengths:
C1: C8 2.818, C9 2.807, N11 2.774, H17 2.047
C2: C5 2.633, C18 2.622, C24 2.832
C3: C9 2.630, H12 2.040, C18 2.631
C5: C2 2.633, C15 2.616, H21 2.043
F6: C24 2.532
C8: C1 2.818, N11 2.772, C19 2.832, H20 2.050
C9: C1 2.807, C3 2.630, C15 2.640
F10: C24 2.536
N11: C1 2.774, H7 1.912, C8 2.772
F13: C24 2.523
C15: H4 2.047, C5 2.616, C9 2.640
C18: C2 2.622, C3 2.631, H23 2.039
C19: C8 2.832, H14 2.054, H16 2.057, H22 2.060
C24: C2 2.832, F6 2.532, F10 2.536, F13 2.523

Aromatic bonds: C2:C5, C2:C18, C3:C9, C3:C18, C5:C15, C9:C15

SMILES: C[C@H]1N[C@H]1c1ccc(C(F)(F)F)cc1

Atoms in the order of the SMILES: C19, C8, N11, C1, C9, C3, C18, C2, C24, F10, F6, F13, C5, C15

{"atoms": ["H", "C", "C", "O", "H", "C", "O", "H", "H", "H", "H", "H", "O", "H", "C", "C", "C"],
 "positions": [[1.348, 4.301, 3.619], [-0.229, 0.755, -3.694], [0.1, -1.978, 4.26], [0.108, 2.72, -4.755], [-2.746, -2.301, -4.331], [0.968, 2.491, 2.746], [-1.526, -2.85, 2.507], [0.275, 4.398, -0.748], [2.378, 0.574, 6.052], [-0.74, -1.556, -6.919], [-1.48, -1.739, 1.057], [0.433, -3.36, 5.727], [-0.099, 0.499, -1.119], [0.459, -3.173, -4.212], [1.214, 0.3, 4.397], [0.387, 2.654, 0.295], [-0.847, -1.734, -4.883]]}

Bonds of each atom but hydrogen, with their lengths:
C2: O4 2.258, O13 2.591, C17 2.827
C3: O7 2.545, H12 2.043, C15 2.539
O4: C2 2.258
C6: H1 2.045, C15 2.754, C16 2.524
O7: C3 2.545, H11 1.827
O13: C2 2.591, C16 2.623
C15: C3 2.539, C6 2.754, H9 2.042
C16: C6 2.524, H8 2.035, O13 2.623
C17: C2 2.827, H5 2.057, H10 2.047, H14 2.056

Double bonds: C2=O4, C3=C15, C6=C16

C16=C6 Z: O13 and C15 on the same side
C15=C3 Z: C6 and O7 on the same side

SMILES: CC(=O)O/C=C\C=C/O

Atoms in the order of the SMILES: C17, C2, O4, O13, C16, C6, C15, C3, O7

{"atoms": ["N", "C", "C", "H", "H", "H", "H", "C", "O", "C", "C", "H", "H", "C", "H", "C", "H", "H", "O", "H", "O", "H"],
 "positions": [[1.146, -1.334, 2.41], [-1.817, -0.325, -4.045], [3.28, -1.983, 3.668], [-0.52, -1.122, 3.3], [-0.189, -1.114, -5.033], [1.907, -2.809, -1.178], [2.296, 0.467, -0.941], [-2.045, 2.445, -4.694], [-3.307, -0.608, 0.198], [-1.517, -0.692, -1.228], [-3.352, 4.261, -3.082], [1.125, -1.871, 7.171], [-4.139, 5.946, -3.928], [1.133, -1.112, -0.286], [-3.512, -1.319, -4.661], [3.04, -2.198, 6.499], [4.307, -0.831, 7.366], [-1.92, 2.869, -6.695], [-0.638, 4.139, -3.131], [-4.208, 3.618, -1.342], [5.272, -2.355, 2.565], [3.655, -4.075, 7.067]]}

Bonds of each atom but hydrogen, with their lengths:
N1: C3 2.561, H4 1.901, C14 2.705
C2: H5 2.061, C8 2.854, C10 2.857, H15 2.059
C3: N1 2.561, C16 2.849, O21 2.307
C8: C2 2.854, C11 2.758, H18 2.049, O19 2.700
O9: C10 2.290
C10: C2 2.857, O9 2.290, C14 2.844
C11: C8 2.758, H13 2.043, O19 2.717, H20 2.043
C14: N1 2.705, H6 2.067, H7 2.068, C10 2.844
C16: C3 2.849, H12 2.056, H17 2.056, H22 2.055
O19: C8 2.700, C11 2.717
O21: C3 2.307

Double bonds: C3=O21, O9=C10

SMILES: CC(=O)NCC(=O)C[C@H]1CO1

Atoms in the order of the SMILES: C16, C3, O21, N1, C14, C10, O9, C2, C8, C11, O19

{"atoms": ["H", "H", "H", "C", "H", "H", "H", "H", "H", "H", "H", "H", "O", "H", "C", "C", "C", "H", "S", "N", "H", "C", "O", "H", "C"],
 "positions": [[0.248, -0.401, 6.357], [-4.517, 1.274, -6.58], [-5.994, 1.021, -3.566], [0.7, -0.208, -0.213], [2.57, -2.729, -2.382], [-3.034, 2.654, -3.861], [3.221, 2.964, 4.929], [1.335, -2.802, 4.307], [1.206, 1.286, -3.486], [-0.647, 2.322, 2.548], [-1.91, -3.35, 0.069], [3.916, 3.301, 1.679], [1.003, 1.955, -1.794], [-3.408, -0.348, 0.065], [-4.193, 1.109, -4.559], [0.761, 0.811, 2.505], [-1.874, -1.461, -0.74], [-1.865, -1.861, 4.254], [-2.566, -1.83, -4.091], [2.638, -2.097, -0.575], [4.355, -1.3, -0.315], [3.325, 1.971, 3.129], [-0.105, -1.606, -5.477], [4.767, 0.508, 3.327], [0.068, -1.188, 4.461]]}

Bonds of each atom but hydrogen, with their lengths:
C4: O13 2.696, C16 2.903, C17 2.911, N20 2.730
O13: C4 2.696, H9 1.831
C15: H2 2.053, H3 2.058, H6 2.054, S19 3.392
C16: C4 2.903, H10 2.066, C22 2.883, C25 2.881
C17: C4 2.911, H11 2.055, H14 2.059, S19 3.442
S19: C15 3.392, C17 3.442, O23 2.833
N20: C4 2.730, H5 1.916, H21 1.911
C22: H7 2.058, H12 2.054, C16 2.883, H24 2.064
O23: S19 2.833
C25: H1 2.061, H8 2.058, C16 2.881, H18 2.057

Double bond: S19=O23

SMILES: CC(C)[C@](N)(O)C[S@@](C)=O

Atoms in the order of the SMILES: C25, C16, C22, C4, N20, O13, C17, S19, C15, O23

{"atoms": ["C", "C", "C", "H", "H", "O", "C", "H", "N", "N", "H", "H", "C", "N", "C", "C", "H", "N"],
 "positions": [[1.517, 3.785, 2.698], [0.246, -1.173, 2.815], [1.468, -1.806, -1.765], [-0.295, -3.138, 2.957], [2.008, 5.771, 2.704], [-0.43, 0.269, -5.343], [1.194, -0.197, 0.572], [3.25, -1.412, -2.709], [-6.399, -1.378, -5.526], [-4.689, -1.827, -4.356], [1.367, -3.8, -1.268], [2.568, 3.213, -1.18], [-0.002, 0.418, 4.891], [0.614, 2.863, 4.869], [1.838, 2.353, 0.524], [-0.623, -1.179, -3.597], [-0.732, -0.308, 6.66], [-2.896, -2.455, -2.945]]}

Bonds of each atom but hydrogen, with their lengths:
C1: H5 2.046, N14 2.526, C15 2.623
C2: H4 2.043, C7 2.623, C13 2.627
C3: C7 2.851, H8 2.055, H11 2.057, C16 2.850
O6: C16 2.277
C7: C2 2.623, C3 2.851, C15 2.631
N9: N10 2.120
N10: N9 2.120, N18 2.366
C13: C2 2.627, N14 2.522, H17 2.047
N14: C1 2.526, C13 2.522
C15: C1 2.623, C7 2.631, H12 2.044
C16: C3 2.850, O6 2.277, N18 2.687
N18: N10 2.366, C16 2.687

Double bonds: O6=C16, N9=N10, N10=N18
Aromatic bonds: C1:N14, C1:C15, C2:C7, C2:C13, C7:C15, C13:N14

SMILES: [N-]=[N+]=NC(=O)Cc1ccncc1

Atoms in the order of the SMILES: N9, N10, N18, C16, O6, C3, C7, C15, C1, N14, C13, C2